# Bond strengths (computed, isolated molecules, 298.15 K, some bonds left out, machine-learned potential, ±0.4 kcal/mol)

## C=C(C)COS(=O)(=O)O

bond	radicals formed	bond dissociation enthalpy (kcal/mol)
C-O	[CH2]C(=C)C + [O]S(=O)(=O)O	77.8
O-S	C=C(C)C[O] + O=[S](=O)O	85.6
C-H	C=C(C)[CH]OS(=O)(=O)O + [H] (hydrogen atom)	87.8
C-H	[CH2]C(=C)COS(=O)(=O)O + [H] (hydrogen atom)	90.1
O-S	C=C(C)CO[S](=O)=O + [OH] (hydroxyl radical)	93.4
C-C	C=[C]C + [CH2]OS(=O)(=O)O	101.2
C-C	C=[C]COS(=O)(=O)O + [CH3] (methyl radical)	102.7
O-H	C=C(C)COS([O])(=O)=O + [H] (hydrogen atom)	109.7
C-H	[CH]=C(C)COS(=O)(=O)O + [H] (hydrogen atom)	112.5

## O=C(C[SiH3])OO

bond	radicals formed	bond dissociation enthalpy (kcal/mol)
O-O	[O]C(=O)C[SiH3] + [OH] (hydroxyl radical)	45.7
C-O	O=[C]C[SiH3] + [O]O	82.2
C-Si	[CH2]C(=O)OO + [SiH3]	84.1
Si-H	O=C(C[SiH2])OO + [H] (hydrogen atom)	92.7
C-H	O=C([CH][SiH3])OO + [H] (hydrogen atom)	96.4
O-H	[O]OC(=O)C[SiH3] + [H] (hydrogen atom)	96.5

## CC=CO

bond	radicals formed	bond dissociation enthalpy (kcal/mol)
O-H	CC=C[O] + [H] (hydrogen atom)	81.3
C-H	[CH2]C=CO + [H] (hydrogen atom)	85.3
C-C	[CH3] (methyl radical) + [CH]=CO	102.1
C-O	[CH]=CC + [OH] (hydroxyl radical)	108.8
C-H	CC=[C]O + [H] (hydrogen atom)	109.4
C-H	C[C]=CO + [H] (hydrogen atom)	109.8

## O=[N+]([O-])C1(C(F)F)CN1

bond	radicals formed	bond dissociation enthalpy (kcal/mol)
C-N	O=[N+][O-] + FC(F)[C]1CN1	63.9
N-H	O=[N+]([O-])C1(C(F)F)C[N]1 + [H] (hydrogen atom)	98.9
C-C	O=[N+]([O-])[C]1CN1 + F[CH]F	99.0
C-H	O=[N+]([O-])C1([C](F)F)CN1 + [H] (hydrogen atom)	102.5
C-H	O=[N+]([O-])C1(C(F)F)[CH]N1 + [H] (hydrogen atom)	105.9
C-F	O=[N+]([O-])C1([CH]F)CN1 + [F] (fluorine atom)	118.2

## C#CC1CCOC1

bond	radicals formed	bond dissociation enthalpy (kcal/mol)
C-H	C#C[C]1CCOC1 + [H] (hydrogen atom)	86.1
C-H	C#CC1C[CH]OC1 + [H] (hydrogen atom)	93.6
C-H	C#CC1[CH]OCC1 + [H] (hydrogen atom)	94.2
C-H	C#CC1[CH]COC1 + [H] (hydrogen atom)	98.9
C-C	[C]#C + [CH]1CCOC1	122.5
C-H	[C]#CC1CCOC1 + [H] (hydrogen atom)	133.3

## CP(C)C=CS

bond	radicals formed	bond dissociation enthalpy (kcal/mol)
C-P	[CH3] (methyl radical) + C[P]C=CS	68.7
S-H	CP(C)C=C[S] + [H] (hydrogen atom)	80.0
C-P	C[P]C + [CH]=CS	85.8
C-S	[CH]=CP(C)C + [SH] (sulfanyl radical)	86.5
C-H	[CH2]P(C)C=CS + [H] (hydrogen atom)	97.8
C-H	CP(C)[C]=CS + [H] (hydrogen atom)	101.4
C-H	CP(C)C=[C]S + [H] (hydrogen atom)	104.6